Computed acidities of CC(=N)CCO (isolated molecules, 298.15 K, ±1.8 kJ/mol)

ion formed,atom,deprotonation enthalpy (kJ/mol)
CC(=N)CC[O-],O,1549.2